Interaction energies of C[P@@H]CC(=O)O and NC=O, H···O (calculated, isolated molecules, molecules kept rigid in the shapes that they have in contact, zero with the same shapes far apart, from a machine-learned potential, ±0.1 kcal/mol):

distance (Å): energy (kcal/mol)
- 1.27: -4.2
- 1.47: -15.9
- 1.67: -18.4
- 1.87: -17.1
- 2.07: -14.7
- 2.37: -11.0
- 2.67: -8.0
- 3.17: -4.8
- 3.67: -3.0
- 4.67: -1.4
- 5.67: -0.7
- 7.67: -0.3